**Deprotonation enthalpies, calculated (gas phase, 298.15 K, ±0.5 kcal/mol)**

CCN(C)C(=O)C[N+](=O)[O-]

ion formed: atom; deprotonation enthalpy (kcal/mol)
CCN(C)C(=O)[CH-][N+](=O)[O-]: C; 340.4

C#CCC(=C)C

[C-]#CCC(=C)C: C; 378.9